# Conformers (calculated, isolated molecules, atoms numbered as in the SMILES, hydrogens last, from a machine-learned potential, ±0.4 kJ/mol)

## CC/C=C\Br

conformer: shape, energy above the lowest (kJ/mol)
1: C1-C2-C3-C4 115°, 0.00
2: C1-C2-C3-C4 -1°, 16.17

## NC(=O)C1(S(N)(=O)=O)CCC1

1: H12-N1-C2-O3 12°; N1-C2-C4-S5 100°; C2-C4-S5-N6 62°; C4-S5-N6-H14 -50°, 0.00
2: H12-N1-C2-O3 172°; N1-C2-C4-S5 49°; C2-C4-S5-N6 180°; C4-S5-N6-H14 -113°; hydrogen bond N1-H···O7 2.06 Å, 3.39
3: H12-N1-C2-O3 7°; N1-C2-C4-S5 50°; C2-C4-S5-N6 180°; C4-S5-N6-H14 -113°; hydrogen bond N1-H···O7 2.07 Å, 3.99

## OB(O)N1CCc2ncc(C(F)F)cc21

1: H16-O1-B2-O3 -180°; O1-B2-O3-H17 0°; O1-B2-N4-C5 0°; C9-C10-C11-F12 122°, 0.00
2: H16-O1-B2-O3 0°; O1-B2-O3-H17 -1°; O1-B2-N4-C5 -178°; C9-C10-C11-F12 118°, 3.74
3: H16-O1-B2-O3 2°; O1-B2-O3-H17 1°; O1-B2-N4-C5 -177°; C9-C10-C11-F12 51°, 7.37

## COC(=O)c1ccn(C(=O)Nc2ccc3c(c2C)CC3)n1

1: C1-O2-C3-O4 0°; O2-C3-C5-C6 180°; C7-N8-C9-O10 0°; N8-C9-N11-C12 -180°; C9-N11-C12-C13 0°; hydrogen bond N11-H···N21 2.08 Å, 0.00
2: C1-O2-C3-O4 0°; O2-C3-C5-C6 0°; C7-N8-C9-O10 0°; N8-C9-N11-C12 -180°; C9-N11-C12-C13 -1°; hydrogen bond N11-H···N21 2.08 Å, 1.54
3: C1-O2-C3-O4 1°; O2-C3-C5-C6 -180°; C7-N8-C9-O10 1°; N8-C9-N11-C12 -175°; C9-N11-C12-C13 121°, 4.36

## CC(C)[C@@H](CO)c1c(Br)ccn1C

1: C1-C2-C4-C5 54°; C2-C4-C5-O6 176°; C4-C5-O6-H24 -64°; C2-C4-C7-C8 -65°, 0.00
2: C1-C2-C4-C5 58°; C2-C4-C5-O6 -170°; C4-C5-O6-H24 -165°; C2-C4-C7-C8 -59°, 7.12
3: C1-C2-C4-C5 166°; C2-C4-C5-O6 -176°; C4-C5-O6-H24 -67°; C2-C4-C7-C8 -83°, 7.56
4: C1-C2-C4-C5 53°; C2-C4-C5-O6 161°; C4-C5-O6-H24 36°; C2-C4-C7-C8 106°, 8.62
5: C1-C2-C4-C5 -65°; C2-C4-C5-O6 -177°; C4-C5-O6-H24 -69°; C2-C4-C7-C8 -92°, 9.25

## COCC(O)(O)C(N)=O

1: C1-O2-C3-C4 -95°; O2-C3-C4-O5 57°; C3-C4-O5-H15 167°; C3-C4-O6-H16 136°; C3-C4-C7-N8 44°; hydrogen bond O6-H···O9 1.94 Å; hydrogen bond N8-H···O2 2.01 Å, 0.00
2: C1-O2-C3-C4 -175°; O2-C3-C4-O5 177°; C3-C4-O5-H15 133°; C3-C4-O6-H16 163°; C3-C4-C7-N8 50°; hydrogen bond O5-H···O9 1.91 Å; hydrogen bond N8-H···O2 2.04 Å, 2.46
3: C1-O2-C3-C4 86°; O2-C3-C4-O5 47°; C3-C4-O5-H15 -37°; C3-C4-O6-H16 -108°; C3-C4-C7-N8 -83°; hydrogen bond O5-H···O2 2.09 Å; hydrogen bond O6-H···O9 2.02 Å, 3.13
4: C1-O2-C3-C4 179°; O2-C3-C4-O5 -72°; C3-C4-O5-H15 -106°; C3-C4-O6-H16 -45°; C3-C4-C7-N8 -85°; hydrogen bond O5-H···O9 2.05 Å; hydrogen bond O6-H···O2 2.11 Å, 6.36
5: C1-O2-C3-C4 -78°; O2-C3-C4-O5 79°; C3-C4-O5-H15 -117°; C3-C4-O6-H16 -151°; C3-C4-C7-N8 -71°; hydrogen bond O5-H···O9 1.94 Å, 9.28